## Bond dissociation enthalpy by substituent, calculated (isolated molecules, 298.15 K, ±2 kJ/mol)

{"substituent": "2-furyl", "molecule": "NC(Cc1ccccc1)Cc1ccco1", "product": "N[CH]Cc1ccccc1 + [CH2]c1ccco1", "bond_dissociation_enthalpy_kj_per_mol": 288}
{"substituent": "vinyl", "molecule": "C=CCC(N)Cc1ccccc1", "product": "[CH2]C=C + N[CH]Cc1ccccc1", "bond_dissociation_enthalpy_kj_per_mol": 291}
{"substituent": "ethynyl", "molecule": "C#CCC(N)Cc1ccccc1", "product": "C#C[CH2] + N[CH]Cc1ccccc1", "bond_dissociation_enthalpy_kj_per_mol": 307}
{"substituent": "hydroxy", "molecule": "NC(CO)Cc1ccccc1", "product": "N[CH]Cc1ccccc1 + [CH2]O", "bond_dissociation_enthalpy_kj_per_mol": 344}
{"substituent": "isopropyl", "molecule": "CC(C)CC(N)Cc1ccccc1", "product": "[CH2]C(C)C + N[CH]Cc1ccccc1", "bond_dissociation_enthalpy_kj_per_mol": 345}
{"substituent": "chloromethyl", "molecule": "NC(CCCl)Cc1ccccc1", "product": "N[CH]Cc1ccccc1 + [CH2]CCl", "bond_dissociation_enthalpy_kj_per_mol": 349}
{"substituent": "benzyl", "molecule": "NC(CCc1ccccc1)Cc1ccccc1", "product": "N[CH]Cc1ccccc1 + [CH2]Cc1ccccc1", "bond_dissociation_enthalpy_kj_per_mol": 350}
{"substituent": "H", "molecule": "CC(N)Cc1ccccc1", "product": "[CH3] + N[CH]Cc1ccccc1", "bond_dissociation_enthalpy_kj_per_mol": 350}
{"substituent": "bromo", "molecule": "NC(CBr)Cc1ccccc1", "product": "N[CH]Cc1ccccc1 + [CH2]Br", "bond_dissociation_enthalpy_kj_per_mol": 352}
{"substituent": "nitro", "molecule": "NC(Cc1ccccc1)C[N+](=O)[O-]", "product": "N[CH]Cc1ccccc1 + [CH2][N+](=O)[O-]", "bond_dissociation_enthalpy_kj_per_mol": 353}
{"substituent": "hydroxymethyl", "molecule": "NC(CCO)Cc1ccccc1", "product": "N[CH]Cc1ccccc1 + [CH2]CO", "bond_dissociation_enthalpy_kj_per_mol": 357}

{"substituent": "propargyl", "molecule": "C#CCN(C(=O)O)N(C)C", "product": "C#CCN([C]=O)N(C)C + [OH]", "bond_dissociation_enthalpy_kj_per_mol": 445}
{"substituent": "chloromethyl", "molecule": "CN(C)N(CCl)C(=O)O", "product": "CN(C)N([C]=O)CCl + [OH]", "bond_dissociation_enthalpy_kj_per_mol": 446}
{"substituent": "H", "molecule": "CN(C)NC(=O)O", "product": "CN(C)N[C]=O + [OH]", "bond_dissociation_enthalpy_kj_per_mol": 449}
{"substituent": "phenoxy", "molecule": "CN(C)N(Oc1ccccc1)C(=O)O", "product": "CN(C)N([C]=O)Oc1ccccc1 + [OH]", "bond_dissociation_enthalpy_kj_per_mol": 453}
{"substituent": "cyano", "molecule": "CN(C)N(C#N)C(=O)O", "product": "CN(C)N([C]=O)C#N + [OH]", "bond_dissociation_enthalpy_kj_per_mol": 462}
{"substituent": "acetamido", "molecule": "CC(=O)NN(C(=O)O)N(C)C", "product": "CC(=O)NN([C]=O)N(C)C + [OH]", "bond_dissociation_enthalpy_kj_per_mol": 463}

{"substituent": "hydroxymethyl", "molecule": "O=C(OCCO)OCOc1ccccc1", "product": "O=C(O[CH]Oc1ccccc1)OCCO + [H]", "bond_dissociation_enthalpy_kj_per_mol": 413}
{"substituent": "tert-butyl", "molecule": "CC(C)(C)COC(=O)OCOc1ccccc1", "product": "CC(C)(C)COC(=O)O[CH]Oc1ccccc1 + [H]", "bond_dissociation_enthalpy_kj_per_mol": 418}
{"substituent": "amino", "molecule": "NCOC(=O)OCOc1ccccc1", "product": "NCOC(=O)O[CH]Oc1ccccc1 + [H]", "bond_dissociation_enthalpy_kj_per_mol": 418}
{"substituent": "isopropyl", "molecule": "CC(C)COC(=O)OCOc1ccccc1", "product": "CC(C)COC(=O)O[CH]Oc1ccccc1 + [H]", "bond_dissociation_enthalpy_kj_per_mol": 418}
{"substituent": "H", "molecule": "COC(=O)OCOc1ccccc1", "product": "COC(=O)O[CH]Oc1ccccc1 + [H]", "bond_dissociation_enthalpy_kj_per_mol": 418}
{"substituent": "methylthio", "molecule": "CSCOC(=O)OCOc1ccccc1", "product": "CSCOC(=O)O[CH]Oc1ccccc1 + [H]", "bond_dissociation_enthalpy_kj_per_mol": 418}
{"substituent": "carboxymethyl", "molecule": "O=C(O)CCOC(=O)OCOc1ccccc1", "product": "O=C(O)CCOC(=O)O[CH]Oc1ccccc1 + [H]", "bond_dissociation_enthalpy_kj_per_mol": 418}
{"substituent": "bromo", "molecule": "O=C(OCBr)OCOc1ccccc1", "product": "O=C(O[CH]Oc1ccccc1)OCBr + [H]", "bond_dissociation_enthalpy_kj_per_mol": 419}